Computed enthalpies of isomers (gas phase, 298.15 K)

C7H9N5O2S (±0.7 kcal/mol):

| isomer | relative enthalpy (kcal/mol) |
| --- | --- |
| CCc1sc(O)nc1N(NC#N)C(N)=O | 0.0 |
| N#C[C@H]1CN[C@H](O)C[C@H]1Sc1nnno1 | 39.4 |
| NN(CO)c1[nH]ccc1Sc1conn1 | 60.9 |
| C=COCOc1nsc(NC#CNN)n1 | 82.9 |

C10H18O (±0.5 kcal/mol):

| isomer | relative enthalpy (kcal/mol) |
| --- | --- |
| OCC[C@@]12CCC[C@@H]1CCC2 | 0.0 |
| COC[C@H]1C[C@@H]2CCC[C@H]1C2 | 8.0 |
| C=C(C)[C@H](CC=O)CC(C)C | 14.6 |
| C=CCC[C@H](C=O)C(C)(C)C | 17.8 |
| CO[C@H]1CCC[C@@H](C2CC2)C1 | 24.9 |

C7H9NS (±0.19 kcal/mol):

| isomer | relative enthalpy (kcal/mol) |
| --- | --- |
| C#C[C@H](C=C)N/C=C\S | 0.0 |
| C#C[C@H](C=C)N/C=C/S | 1.8 |

C17H21N2P (±0.3 kcal/mol):

| isomer | relative enthalpy (kcal/mol) |
| --- | --- |
| C#C[C@]1(C#Cc2ncccc2P(C)C)CCCC[C@H]1N | 0.0 |
| C#C[C@]1(C#Cc2ncccc2P(C)C)CCCC[C@@H]1N | 0.1 |